Computed enthalpies of isomers (isolated molecules, 298.15 K)

C11H21ClN2 (±0.2 kcal/mol):

isomer: ΔH relative to the lowest isomer listed (kcal/mol)
- CC(C)(C)[C@H]1NC[C@@]2(Cl)CCCN[C@H]12: 0.0
- CC(C)(C)[C@H]1NC[C@]2(Cl)CCCN[C@H]12: 1.3
- CC(C)(C)[C@H]1NC[C@@]2(Cl)CCCN[C@@H]12: 1.5
- CC(C)(C)[C@H]1NC[C@]2(Cl)CCCN[C@@H]12: 7.3

C13H15N5O3 (±0.9 kcal/mol):

- CC(=O)[C@H]1CCC[C@@H](C(=O)Nc2ncc3[nH]cnc3n2)O1: 0.0
- CCOc1ccc(C(=O)Nc2nc[nH]n2)cc1NC(C)=O: 0.5
- O=C[C@H]1CCC[C@@]1(CNc1cnc2[nH]nnc2c1)C(=O)O: 27.4
- NC(=O)N1C[C@]1(N)[C@H](OCc1ccccc1)c1ncon1: 54.3
- CC(=O)N(O)c1cc(C(=O)c2nnn[nH]2)cc(C(C)C)c1: 62.6
- C=Cc1[nH]c(OC(C)C)nc1NOC(=O)c1cccnn1: 79.7
- c1ccc(CO[C@H]2N[C@]3(Nc4conn4)CC[C@@H]3O2)nc1: 85.1

C16H28O3S (±0.3 kcal/mol):

- CCO[C@H]1CC[C@H]([C@@H](C)[C@H]2CCC[C@H](C(=O)O)C2)SC1: 0.0
- CCO[C@H]1CC[C@H]([C@H](C)[C@H]2CCC[C@@H](C(=O)O)C2)SC1: 1.8
- CCO[C@H]1CC[C@H]([C@@H](C)[C@@H]2CCC[C@@H](C(=O)O)C2)SC1: 5.9